Bonds broken and formed, calculated (gas phase, 298.15 K, bond dissociation enthalpies in kJ/mol, from a machine-learned potential, ±2 kJ/mol)

CC(C)CC(=O)N(C)CCN + [H][H] → CC(C)C + CN(C=O)CCN; broken C-C in CC(C)CC(=O)N(C)CCN 358, H-H in [H][H] 435; formed C-H in CC(C)C 426, C-H in CN(C=O)CCN 394; ΔH 793 - 820 = -27 kJ/mol